## Vibrations, computed (gas phase, harmonic)

### C[C@]1(O[C@@H]2CCNC2)CNCN1, C8H17N3O

Harmonic vibrations (cm^-1): 44, 59, 78, 120, 169, 216, 227, 267, 297, 340, 346, 413, 471, 555, 606, 638, 658, 694, 758, 828, 840, 856, 872, 890, 922, 930, 933, 950, 969, 992, 1025, 1030, 1039, 1072, 1093, 1111, 1120, 1129, 1165, 1199, 1212, 1218, 1244, 1254, 1285, 1307, 1312, 1316, 1345, 1348, 1360, 1390, 1404, 1417, 1452, 1466, 1484, 1486, 1488, 1491, 1498, 1504, 1510, 1538, 3035, 3039, 3043, 3044, 3049, 3052, 3072, 3092, 3114, 3118, 3123, 3128, 3133, 3136, 3507, 3524, 3565
Zero-point energy: 688.0 kJ/mol
Entropy at 298.15 K (vibrations below 60 cm^-1 counted as 60): 444.8 J/(mol K)
Rotational constants (GHz): 1.683, 0.646, 0.567

### CCCOC(=O)c1cccc(N)c1P(C)C, C12H18NO2P

Harmonic vibrations (cm^-1): 18, 42, 62, 65, 76, 112, 136, 165, 170, 190, 203, 208, 232, 246, 259, 288, 295, 312, 345, 395, 395, 424, 468, 480, 519, 561, 615, 665, 687, 726, 733, 738, 771, 782, 811, 831, 835, 894, 895, 902, 926, 928, 941, 970, 983, 993, 1060, 1090, 1122, 1134, 1137, 1176, 1185, 1216, 1280, 1297, 1312, 1314, 1321, 1327, 1340, 1384, 1416, 1425, 1463, 1470, 1481, 1484, 1488, 1494, 1497, 1504, 1516, 1518, 1617, 1630, 1655, 1774, 3036, 3039, 3041, 3045, 3058, 3086, 3109, 3118, 3121, 3122, 3129, 3141, 3147, 3171, 3193, 3208, 3516, 3649
Zero-point energy: 743.8 kJ/mol
Entropy at 298.15 K (vibrations below 60 cm^-1 counted as 60): 566.1 J/(mol K)
Rotational constants (GHz): 0.693, 0.332, 0.268

### CC(C)(C)[C@H]1CCN(O)C(=O)C1, C9H17NO2

Harmonic vibrations (cm^-1): 42, 72, 88, 174, 219, 228, 243, 258, 272, 283, 322, 334, 359, 378, 411, 448, 480, 510, 532, 544, 637, 678, 741, 780, 848, 913, 945, 951, 953, 960, 988, 1012, 1033, 1049, 1099, 1135, 1141, 1195, 1216, 1230, 1247, 1270, 1284, 1289, 1318, 1340, 1371, 1383, 1403, 1404, 1406, 1433, 1444, 1474, 1489, 1492, 1492, 1500, 1515, 1518, 1527, 1528, 1577, 1696, 2988, 3020, 3027, 3030, 3034, 3050, 3055, 3097, 3100, 3103, 3105, 3108, 3114, 3115, 3120, 3132, 3542
Zero-point energy: 674.9 kJ/mol
Entropy at 298.15 K (vibrations below 60 cm^-1 counted as 60): 456.8 J/(mol K)
Rotational constants (GHz): 1.827, 0.564, 0.485

### C#CCBCc1ccc(Cl)cc1, C10H10BCl

Harmonic vibrations (cm^-1): 34, 55, 61, 109, 120, 172, 246, 300, 315, 337, 386, 392, 416, 511, 561, 611, 628, 642, 642, 651, 722, 756, 800, 835, 845, 856, 917, 966, 987, 990, 1026, 1036, 1096, 1120, 1135, 1169, 1192, 1199, 1203, 1251, 1277, 1311, 1338, 1420, 1437, 1480, 1525, 1616, 1638, 2169, 2611, 3014, 3049, 3074, 3138, 3182, 3189, 3211, 3212, 3461
Zero-point energy: 440.4 kJ/mol
Entropy at 298.15 K (vibrations below 60 cm^-1 counted as 60): 457.3 J/(mol K)
Rotational constants (GHz): 1.724, 0.401, 0.356

### CC[C@H]1CS[C@H]2CCS[C@]2(C)[C@@]1(F)Br, C10H16BrFS2

Harmonic vibrations (cm^-1): 48, 73, 88, 116, 158, 190, 194, 211, 217, 232, 266, 289, 300, 318, 325, 336, 360, 398, 414, 490, 516, 536, 597, 628, 697, 705, 784, 793, 814, 829, 870, 913, 936, 949, 987, 992, 996, 1046, 1059, 1076, 1087, 1094, 1123, 1144, 1170, 1178, 1202, 1229, 1258, 1267, 1287, 1293, 1315, 1329, 1339, 1356, 1375, 1402, 1415, 1419, 1469, 1489, 1492, 1502, 1508, 1510, 1517, 1518, 3027, 3035, 3057, 3059, 3066, 3068, 3072, 3075, 3098, 3114, 3119, 3121, 3122, 3133, 3145, 3164
Zero-point energy: 649.0 kJ/mol
Entropy at 298.15 K (vibrations below 60 cm^-1 counted as 60): 508.0 J/(mol K)
Rotational constants (GHz): 0.542, 0.442, 0.290